**Calculated proton affinities of CN(C)CC(N)CF (gas phase, 298.15 K, from a machine-learned potential, ±1.9 kJ/mol)**

ion formed: atom; proton affinity (kJ/mol)
C[NH+](C)CC(N)CF: N; 977
CN(C)CC([NH3+])CF: N; 950